Conformers (computed, gas phase, atoms numbered as in the SMILES, hydrogens last, from a machine-learned potential, ±0.4 kJ/mol):

C=COC/C=C/c1ccc(F)cc1

conformer,shape,relative energy (kJ/mol)
1,C1-C2-O3-C4 0°; C2-O3-C4-C5 -178°; O3-C4-C5-C6 -124°; C5-C6-C7-C8 171°,0.0
2,C1-C2-O3-C4 0°; C2-O3-C4-C5 -180°; O3-C4-C5-C6 1°; C5-C6-C7-C8 12°,0.3
3,C1-C2-O3-C4 -7°; C2-O3-C4-C5 83°; O3-C4-C5-C6 3°; C5-C6-C7-C8 165°,2.9
4,C1-C2-O3-C4 -8°; C2-O3-C4-C5 83°; O3-C4-C5-C6 3°; C5-C6-C7-C8 12°,3.1
5,C1-C2-O3-C4 0°; C2-O3-C4-C5 79°; O3-C4-C5-C6 121°; C5-C6-C7-C8 4°,3.7

C=COC/C=C\c1ccc(F)cc1

conformer,shape,relative energy (kJ/mol)
1,C1-C2-O3-C4 -1°; C2-O3-C4-C5 -179°; O3-C4-C5-C6 -96°; C5-C6-C7-C8 -145°,0.0
2,C1-C2-O3-C4 0°; C2-O3-C4-C5 77°; O3-C4-C5-C6 -136°; C5-C6-C7-C8 -41°,2.3
3,C1-C2-O3-C4 0°; C2-O3-C4-C5 76°; O3-C4-C5-C6 89°; C5-C6-C7-C8 146°,4.4
4,C1-C2-O3-C4 -1°; C2-O3-C4-C5 72°; O3-C4-C5-C6 18°; C5-C6-C7-C8 44°,12.9

C=COC/C=C/c1ccco1

conformer,shape,relative energy (kJ/mol)
1,C1-C2-O3-C4 1°; C2-O3-C4-C5 178°; O3-C4-C5-C6 123°; C5-C6-C7-C8 178°,0.0
2,C1-C2-O3-C4 0°; C2-O3-C4-C5 -77°; O3-C4-C5-C6 133°; C5-C6-C7-C8 177°,3.1
3,C1-C2-O3-C4 -1°; C2-O3-C4-C5 80°; O3-C4-C5-C6 119°; C5-C6-C7-C8 179°,3.9
4,C1-C2-O3-C4 1°; C2-O3-C4-C5 178°; O3-C4-C5-C6 125°; C5-C6-C7-C8 2°,5.0
5,C1-C2-O3-C4 0°; C2-O3-C4-C5 180°; O3-C4-C5-C6 0°; C5-C6-C7-C8 0°,5.4

C=COC/C=C\c1cccs1

conformer,shape,relative energy (kJ/mol)
1,C1-C2-O3-C4 1°; C2-O3-C4-C5 -179°; O3-C4-C5-C6 91°; C5-C6-C7-C8 -31°,0.0
2,C1-C2-O3-C4 0°; C2-O3-C4-C5 180°; O3-C4-C5-C6 156°; C5-C6-C7-C8 25°,0.1
3,C1-C2-O3-C4 -1°; C2-O3-C4-C5 -77°; O3-C4-C5-C6 138°; C5-C6-C7-C8 38°,1.4
4,C1-C2-O3-C4 -1°; C2-O3-C4-C5 77°; O3-C4-C5-C6 157°; C5-C6-C7-C8 20°,3.3